Bond lengths and angles (computed, gas phase, atoms numbered as in the SMILES, hydrogens last):

**C=C(C)C1=C[C@@H]1[SiH3]**

bond	length (Å)
C1=C2	1.341
C2-C3	1.500
C2-C4	1.439
C4=C5	1.296
C5-C6	1.527
C6-Si7	1.860
C6-C4	1.519

angle	value (degrees)
C1-C2-C3	123.6
C1-C2-C4	119.2
C3-C2-C4	117.2
C2-C4-C5	152.2
C2-C4-C6	142.6
C5-C4-C6	65.1
C4-C5-C6	64.5
C5-C6-Si7	120.7
C5-C6-C4	50.4
Si7-C6-C4	120.7

**C=C(C)C1=C[C@@H]1c1ccccc1**

bond	length (Å)
C1=C2	1.340
C2-C3	1.500
C2-C4	1.442
C4=C5	1.300
C5-C6	1.509
C6-C7	1.491
C7:C8	1.394
C8:C9	1.391
C9:C10	1.390
C10:C11	1.392
C11:C12	1.389
C6-C4	1.503
C12:C7	1.396

angle	value (degrees)
C1-C2-C3	123.7
C1-C2-C4	119.2
C3-C2-C4	117.1
C2-C4-C5	151.8
C2-C4-C6	143.3
C5-C4-C6	64.7
C4-C5-C6	64.2
C5-C6-C7	121.4
C5-C6-C4	51.1
C7-C6-C4	120.9
C6-C7-C8	119.7
C6-C7-C12	121.7
C8-C7-C12	118.5
C7-C8-C9	120.9

**C=C(C)[C@@H]1C=C1C(C)C**

bond	length (Å)
C1=C2	1.337
C2-C3	1.499
C2-C4	1.488
C4-C5	1.513
C5=C6	1.295
C6-C7	1.481
C7-C8	1.523
C7-C9	1.527
C6-C4	1.512

angle	value (degrees)
C1-C2-C3	121.9
C1-C2-C4	120.4
C3-C2-C4	117.6
C2-C4-C5	121.5
C2-C4-C6	121.9
C5-C4-C6	50.7
C4-C5-C6	64.6
C5-C6-C7	151.4
C5-C6-C4	64.7
C7-C6-C4	143.8
C6-C7-C8	110.9
C6-C7-C9	111.0
C8-C7-C9	111.8